Computed positions (Å) and forces (eV/Å, ±0.009), distorted molecules. Atoms in the order of the SMILES, hydrogens last

**COOC(=O)CC(C)=O**

Energy above the relaxed shape: 4.32 eV

| atom | x (Å) | y (Å) | z (Å) | Fx (eV/Å) | Fy (eV/Å) | Fz (eV/Å) |
| --- | --- | --- | --- | --- | --- | --- |
| C1 | 1.48 | 2.32 | -1.46 | 7.10 | -3.00 | -1.70 |
| O2 | 2.19 | 0.87 | -1.54 | 0.31 | 3.77 | -1.80 |
| O3 | 1.66 | -0.01 | -0.67 | 4.71 | 1.20 | 6.22 |
| C4 | 0.55 | -0.48 | -0.89 | -5.51 | -2.88 | -7.51 |
| O5 | 0.18 | -0.37 | -2.14 | -1.04 | -1.16 | 5.20 |
| C6 | -0.09 | -1.36 | 0.35 | -6.17 | 6.19 | -10.15 |
| C7 | -0.99 | -0.39 | 0.98 | -2.70 | 1.07 | 0.01 |
| C8 | -1.91 | -1.14 | 2.00 | -3.25 | 2.73 | -3.16 |
| O9 | -1.08 | 0.78 | 0.58 | 0.19 | -1.93 | 1.28 |
| H10 | 0.59 | 2.18 | -1.75 | -6.98 | -1.13 | -1.58 |
| H11 | 2.01 | 2.72 | -2.33 | 0.22 | 0.35 | 0.60 |
| H12 | 1.64 | 2.76 | -0.56 | 0.58 | 1.04 | 2.39 |
| H13 | 0.57 | -1.69 | 0.83 | 9.46 | -4.26 | 7.27 |
| H14 | -0.56 | -2.20 | -0.12 | -0.89 | -0.25 | -0.26 |
| H15 | -2.69 | -0.42 | 2.48 | 1.40 | -1.41 | -0.84 |
| H16 | -1.21 | -1.44 | 2.66 | 1.73 | -1.66 | 2.68 |
| H17 | -2.40 | -1.99 | 1.40 | 0.83 | 1.35 | 1.35 |

**NC[C@@H](NCl)C(=O)O**

Energy above the relaxed shape: 0.20 eV

| atom | x (Å) | y (Å) | z (Å) | Fx (eV/Å) | Fy (eV/Å) | Fz (eV/Å) |
| --- | --- | --- | --- | --- | --- | --- |
| N1 | 1.57 | -0.10 | -1.02 | 0.52 | -0.61 | -1.06 |
| C2 | 0.94 | -0.29 | 0.28 | 0.30 | -1.95 | 0.43 |
| C3 | -0.57 | -0.18 | 0.14 | 0.26 | 0.02 | 1.74 |
| N4 | -1.18 | -0.49 | 1.48 | 1.72 | -0.83 | -1.00 |
| Cl5 | -1.43 | -2.23 | 1.58 | 0.05 | 0.16 | 0.05 |
| C6 | -1.01 | 1.19 | -0.22 | -1.71 | 2.27 | -0.04 |
| O7 | -2.03 | 1.70 | 0.23 | 1.22 | -0.94 | -0.37 |
| O8 | -0.26 | 1.86 | -1.10 | -0.77 | 0.13 | 0.45 |
| H9 | 1.45 | -0.93 | -1.63 | 0.06 | 0.91 | 0.79 |
| H10 | 2.57 | 0.05 | -0.93 | -0.35 | -0.07 | 0.01 |
| H11 | 1.15 | -1.31 | 0.72 | -0.16 | 0.91 | -0.35 |
| H12 | 1.34 | 0.42 | 0.99 | -0.20 | 0.31 | 0.01 |
| H13 | -0.93 | -0.84 | -0.64 | -0.15 | -0.52 | -0.38 |
| H14 | -2.09 | -0.13 | 1.42 | -1.63 | 0.69 | 0.08 |
| H15 | 0.50 | 1.31 | -1.31 | 0.82 | -0.48 | -0.37 |

**CC(=O)N[C@@H]1C(=O)N[C@@H]1OC(F)(F)F**

Energy above the relaxed shape: 0.31 eV

| atom | x (Å) | y (Å) | z (Å) | Fx (eV/Å) | Fy (eV/Å) | Fz (eV/Å) |
| --- | --- | --- | --- | --- | --- | --- |
| C1 | 1.55 | 1.49 | -2.51 | 0.58 | 2.21 | -1.22 |
| C2 | 1.63 | 1.10 | -1.10 | 0.29 | -1.55 | -0.21 |
| O3 | 2.34 | 1.62 | -0.29 | 0.21 | 0.70 | 0.72 |
| N4 | 0.92 | -0.04 | -0.82 | -0.96 | -0.60 | -0.12 |
| C5 | 0.85 | -0.54 | 0.52 | 0.80 | 0.74 | -0.05 |
| C6 | 0.69 | -2.05 | 0.74 | -0.24 | -1.37 | -0.56 |
| O7 | 1.19 | -3.07 | 0.32 | -0.66 | 1.58 | 0.81 |
| N8 | -0.41 | -1.79 | 1.58 | 1.45 | 0.17 | -0.84 |
| C9 | -0.46 | -0.39 | 1.33 | -0.57 | 0.29 | -0.11 |
| O10 | -1.54 | -0.01 | 0.44 | 1.26 | 0.07 | 0.33 |
| C11 | -2.68 | 0.31 | 1.06 | -0.67 | -1.93 | -1.87 |
| F12 | -3.12 | -0.75 | 1.77 | -0.02 | 0.46 | 0.47 |
| F13 | -2.64 | 1.36 | 1.80 | 0.23 | 1.11 | 1.34 |
| F14 | -3.56 | 0.51 | 0.09 | -0.48 | 0.19 | -0.09 |
| H15 | 0.93 | 2.41 | -2.58 | 0.25 | -0.66 | -0.12 |
| H16 | 1.23 | 0.76 | -3.22 | -0.60 | -0.57 | -0.05 |
| H17 | 2.55 | 1.80 | -2.88 | -0.40 | -0.08 | 0.52 |
| H18 | 0.29 | -0.43 | -1.54 | 0.62 | 0.41 | 0.86 |
| H19 | 1.71 | -0.13 | 1.07 | -0.41 | -0.22 | -0.30 |
| H20 | -1.00 | -2.40 | 2.07 | -0.86 | -0.77 | 0.72 |
| H21 | -0.50 | 0.26 | 2.21 | 0.19 | -0.18 | -0.22 |

**C#C[C@@H](O)/C=C/[C@@H]1CO1**

Energy above the relaxed shape: 0.34 eV

| atom | x (Å) | y (Å) | z (Å) | Fx (eV/Å) | Fy (eV/Å) | Fz (eV/Å) |
| --- | --- | --- | --- | --- | --- | --- |
| C1 | 1.84 | 2.77 | -0.18 | -0.05 | -2.12 | -0.30 |
| C2 | 1.84 | 1.57 | -0.34 | 0.30 | -0.74 | 0.23 |
| C3 | 1.88 | 0.07 | -0.40 | -1.68 | 0.45 | -1.09 |
| O4 | 2.62 | -0.51 | 0.63 | 1.53 | -0.76 | -1.90 |
| C5 | 0.45 | -0.53 | -0.42 | 3.01 | -1.33 | -0.29 |
| C6 | -0.66 | 0.13 | -0.39 | -1.58 | 2.81 | 1.18 |
| C7 | -1.98 | -0.48 | -0.29 | -0.01 | 0.26 | -1.48 |
| C8 | -2.46 | -1.27 | 0.82 | 1.35 | -0.45 | 0.44 |
| O9 | -1.97 | -1.89 | -0.39 | -0.76 | -0.44 | 0.26 |
| H10 | 1.85 | 3.78 | -0.08 | 0.00 | 1.86 | 0.18 |
| H11 | 2.34 | -0.25 | -1.35 | 0.08 | 0.26 | 0.51 |
| H12 | 2.25 | -0.26 | 1.43 | -1.06 | 0.70 | 2.27 |
| H13 | 0.44 | -1.62 | -0.49 | 0.01 | 0.22 | 0.08 |
| H14 | -0.62 | 1.23 | -0.27 | -0.06 | -0.75 | -0.29 |
| H15 | -2.73 | -0.02 | -0.93 | -0.19 | 0.12 | 0.03 |
| H16 | -3.49 | -1.35 | 1.05 | -0.67 | -0.12 | -0.03 |
| H17 | -1.75 | -1.40 | 1.63 | -0.21 | 0.05 | 0.21 |